**Conformers, computed (isolated molecules, atoms numbered as in the SMILES, hydrogens last, ±0.004 eV)**

**C1CC[C@H]2[C@@H]3CCCC[C@H]3S[C@H]2CC1**

conformer: shape, relative energy (eV)
1: C4 on C5 equatorial; S11 on C10 equatorial, 0.000
2: C4 on C5 equatorial; S11 on C10 equatorial, 0.054
3: C4 on C5 equatorial; S11 on C10 equatorial, 0.123
4: differs in other angles, 0.249

**C1CC[C@H]2[C@@H]3CCCC[C@@H]3S[C@H]2CC1**

1: C4 on C5 equatorial; S11 on C10 axial, 0.000
2: C4 on C5 equatorial; S11 on C10 axial, 0.068
3: C4 on C5 axial; S11 on C10 equatorial, 0.087
4: differs in other angles, 0.201
5: differs in other angles, 0.267

**C1CC[C@H]2S[C@H]3CCNC[C@@H]3CC[C@H]2C1**

1: S5 on C4 axial; C13 on C14 equatorial; S5 on C6 equatorial; C12 on C11 equatorial, 0.000
2: differs in other angles, 0.072
3: differs in other angles, 0.138
4: differs in other angles, 0.274

**C1CC[C@H]2S[C@H]3CCNC[C@@H]3CC[C@@H]2C1**

1: S5 on C4 equatorial; C13 on C14 equatorial; S5 on C6 equatorial; C12 on C11 equatorial, 0.000
2: differs in other angles, 0.209
3: differs in other angles, 0.250

**C1CC[C@H]2S[C@@H]3CCNC[C@H]3CC[C@H]2C1**

1: differs in other angles, 0.000
2: differs in other angles, 0.029
3: differs in other angles, 0.116
4: differs in other angles, 0.139
5: differs in other angles, 0.202

**C1CC[C@H]2S[C@H]3CCO[C@H]3C[C@@H]2C1**

1: S5 on C4 equatorial; C11 on C12 equatorial; C3 on C4 equatorial; C7 on C6 equatorial; O9 on C10 axial; C13 on C12 equatorial, 0.000
2: differs in other angles, 0.224
3: differs in other angles, 0.281